Distorted molecules: calculated positions (Å) and forces (eV/Å, ±0.009); atoms in the order of the SMILES, hydrogens last

CC(=O)CCC(=O)C(C)=O

Energy above the relaxed shape: 3.608 eV

atom,x (Å),y (Å),z (Å),Fx (eV/Å),Fy (eV/Å),Fz (eV/Å)
C1,-2.313,-2.016,0.063,-2.781,-4.188,0.353
C2,-1.205,-1.308,0.345,-0.308,14.156,-6.497
O3,-1.313,0.105,-0.348,0.515,-6.126,3.014
C4,-0.010,-1.352,0.999,2.617,-2.321,2.561
C5,0.866,-0.137,1.255,-0.475,0.281,-0.299
C6,1.299,0.457,-0.063,-0.218,0.001,-0.272
O7,1.820,-0.203,-0.936,0.049,-0.018,0.106
C8,1.104,1.963,-0.261,-0.070,-0.028,0.044
C9,1.053,2.442,-1.678,-0.019,-0.011,-0.002
O10,1.026,2.680,0.711,0.022,-0.012,-0.003
H11,-1.892,-2.974,-0.242,-0.666,-0.830,-0.074
H12,-3.063,-1.689,-0.650,0.590,0.582,0.039
H13,-2.778,-2.165,1.039,-0.517,-0.566,0.075
H14,0.543,-2.106,0.432,0.541,-0.309,0.269
H15,-0.324,-1.827,1.929,0.837,-0.395,0.685
H16,0.344,0.616,1.839,-0.054,-0.026,-0.030
H17,1.764,-0.431,1.800,-0.083,-0.179,0.008
H18,0.189,1.991,-2.167,0.003,-0.009,0.023
H19,1.937,2.104,-2.215,0.013,-0.007,-0.008
H20,0.976,3.524,-1.695,0.004,0.006,0.007

Bond to hydrogen, length, relaxed length, force on H away from its neighbour:
C1–H11 1.090 1.090 0.493
C1–H12 1.085 1.085 -0.258
C1–H13 1.091 1.091 0.365
C4–H14 1.094 1.094 0.347
C4–H15 1.090 1.090 0.515
C5–H16 1.087 1.087 -0.008
C5–H17 1.091 1.091 -0.016
C9–H18 1.090 1.090 -0.009
C9–H19 1.088 1.088 0.017
C9–H20 1.085 1.085 0.006

CC(C)(C)CC(=O)OC(=O)CC(N)=O

Energy above the relaxed shape: 7.225 eV

atom,x (Å),y (Å),z (Å),Fx (eV/Å),Fy (eV/Å),Fz (eV/Å)
C1,0.793,1.408,-0.915,-0.950,1.160,0.252
C2,0.030,2.185,0.242,6.803,3.691,-5.626
C3,1.102,2.484,1.225,1.866,-0.467,2.590
C4,-0.428,3.641,-0.413,1.479,-2.795,2.107
C5,-1.037,1.435,0.607,-7.144,-1.388,7.348
C6,-0.871,0.030,1.318,-3.916,5.174,-17.651
O7,-0.457,-0.188,2.268,5.652,-4.084,15.517
O8,-1.001,-0.842,0.193,-0.419,-3.238,0.735
C9,-0.275,-2.154,0.215,5.721,7.776,0.873
O10,0.944,-1.987,0.438,-3.650,-1.657,-0.041
C11,-0.982,-3.176,-0.390,-5.165,1.790,-2.974
C12,-0.305,-4.196,-1.055,8.983,-1.276,2.108
N13,1.071,-4.445,-0.608,-8.977,-13.855,-10.974
O14,-0.607,-4.868,-1.933,-4.034,-3.016,-4.737
H15,1.204,0.464,-0.641,0.528,-0.463,0.535
H16,0.105,1.217,-1.686,-1.295,-0.558,-1.030
H17,1.483,2.041,-1.426,1.036,0.430,0.182
H18,1.458,1.546,1.710,0.043,0.283,-0.604
H19,2.055,3.073,0.987,-1.636,-0.870,-0.627
H20,0.731,2.980,2.105,-0.610,0.665,0.397
H21,-0.934,4.038,0.461,0.121,1.073,-0.318
H22,-1.112,3.382,-1.154,-1.232,-0.003,-1.375
H23,0.465,4.135,-0.838,-0.689,0.025,0.656
H24,-1.862,1.385,-0.101,0.160,0.057,-0.030
H25,-1.461,2.037,1.687,0.373,-1.210,-2.907
H26,-1.768,-2.686,-1.215,1.736,-1.279,2.548
H27,-1.470,-3.646,0.393,-1.949,-0.965,1.469
H28,1.381,-3.847,-0.156,8.039,11.967,9.568
H29,1.501,-5.288,-1.172,-0.870,3.034,2.007

Bond to hydrogen, length, relaxed length, force on H away from its neighbour:
C1–H15 1.065 1.091 0.752
C1–H16 1.051 1.091 1.705
C1–H17 1.067 1.091 0.838
C3–H18 1.114 1.089 -0.487
C3–H19 1.145 1.090 -1.678
C3–H20 1.076 1.091 0.841
C4–H21 1.085 1.091 0.080
C4–H22 1.041 1.090 1.789
C4–H23 1.105 1.092 -0.798
C5–H24 1.088 1.089 -0.104
C5–H25 1.307 1.090 -3.080
C11–H26 1.240 1.087 -3.300
C11–H27 1.035 1.093 2.467
N13–H28 0.811 1.005 17.226
N13–H29 1.102 1.003 -3.689